**Enthalpies of isomers of C10H9N3O, calculated (gas phase, 298.15 K, ±3 kJ/mol)**

isomer	relative enthalpy (kJ/mol)
c1cc(-c2cc([C@H]3CO3)[nH]n2)ccn1	131
Nc1ccc(-c2cc(C=O)n[nH]2)cc1	0